**Computed geometry (isolated molecules, Å, at the energy minimum)**

47
C17H25ClFNS2
H -2.1219 -0.6436 1.1352
C 2.8722 -0.5519 -5.4341
C -2.0892 1.7236 2.7132
C 3.5991 -0.6427 -2.8813
H -3.3735 1.5403 0.9661
C -1.0234 0.6436 2.4792
N 0.6099 0.2978 0.6303
H 3.6331 -0.5660 0.3470
H 2.2821 1.4915 0.8831
Cl 0.1077 -2.6845 -2.2888
H 0.9146 -1.3449 -4.8793
C -3.2248 1.2829 3.6317
H -3.1039 -2.0949 2.8902
S 3.3438 0.6901 -1.6912
C 2.0860 -1.6344 -0.7292
H 2.6652 0.1806 -6.2095
C 2.2924 -1.3745 -3.2295
H -0.8624 -1.4551 2.0289
H 3.1525 -1.4970 -5.8927
H 0.3920 2.0766 1.7337
H -2.8452 1.2245 4.6560
S 4.2523 0.0654 -4.4193
C -2.6878 -1.1210 3.1513
H -0.3972 0.5140 3.3668
C 1.3393 -1.4197 -2.0340
H -1.5295 1.1009 -0.3732
H 4.3058 -1.3647 -2.4768
H 0.7897 -0.4835 -1.9852
C 1.8388 0.5677 0.4904
H 1.3803 -1.9368 0.0410
C -1.2946 1.8407 0.3917
C -3.7962 -0.0796 3.2510
H -0.9239 2.7276 -0.1196
H -2.8189 3.1750 1.2554
H -4.3129 -0.0169 2.2895
H -4.0110 2.0416 3.6330
H -2.2077 -1.2321 4.1288
F 2.6792 -2.6735 -3.5555
H 2.8195 -2.4300 -0.8582
C -2.5160 2.1296 1.2901
H 1.3092 0.2447 -4.1886
H -1.5921 2.5852 3.1701
C 1.7131 -0.7286 -4.4692
C -1.6469 -0.7038 2.1184
C 2.7638 -0.3395 -0.2719
C -0.2195 1.2579 1.3283
H -4.5428 -0.3823 3.9863
SMILES: F[C@]12CCS[C@H]1S[C@@H](/C=N/[C@H]1CC[C@H]3CCCC[C@H]31)C[C@@H]2Cl

35
C16H16BrNSi
H -4.4168 -0.6575 -3.0869
Br -0.6259 -2.3234 4.1181
H -2.9903 -1.9538 0.7392
C 0.9791 -1.4141 3.7553
H 4.1647 0.4546 2.9135
H 1.8517 -1.9117 5.6470
C -3.6526 -0.6670 -2.3222
C -2.8590 -1.3966 -0.1779
C -0.6859 -0.7111 0.6584
H -2.3465 0.6050 -3.4298
H 1.1849 3.0082 -0.8008
C 3.1595 -0.7208 4.4100
N 2.3038 -0.0926 2.2579
H 0.5267 1.9269 0.4267
C 1.1642 -0.7497 2.5348
C 1.6040 -0.0876 -1.8776
C -3.8460 -1.3917 -1.1521
H 1.7694 -0.5367 -0.8987
C -1.6743 -0.6764 -0.3714
H 1.4741 -0.8873 -2.6080
Si 0.1276 1.0530 -1.8583
C -0.0332 1.8749 -3.5309
H 3.9731 -0.6828 5.1189
C 3.2654 -0.0859 3.1774
C 0.3364 2.3681 -0.5510
H -0.1459 1.1462 -4.3349
H -0.8821 2.5589 -3.5696
H 2.5031 0.4706 -2.1457
C 0.1533 -0.7394 1.5307
H 0.8675 2.4560 -3.7372
H -0.5507 2.9987 -0.4792
C 1.9877 -1.4011 4.7053
C -2.4732 0.0484 -2.5108
H -4.7588 -1.9495 -0.9985
C -1.4549 0.0673 -1.5519
SMILES: C[Si](C)(C)c1ccccc1C#Cc1ncccc1Br

29
C12H14N2O
C -1.2013 1.6218 -0.5499
C -0.0247 -0.3431 -0.8107
H -0.0380 -1.5020 2.5817
H 2.4032 -2.2607 -1.8078
H 0.3476 -2.3987 -0.4443
O 0.5228 -3.4468 3.7698
C 2.8021 -1.9801 0.4088
C 1.5517 -1.3283 1.0289
H 2.7779 -3.0595 0.5396
H 2.6557 -0.5827 -1.2763
C 0.8706 -1.9538 2.1890
H 3.7701 -1.5999 0.7230
C -2.8943 3.6460 -1.4557
C -3.2247 2.3128 -1.6679
H -0.3949 -0.3985 -1.8412
H -2.6499 0.2625 -1.3617
H 1.7174 -0.2696 1.2341
C 2.2800 -1.5626 -0.9839
C -2.3825 1.3008 -1.2194
C 0.8658 -1.4403 -0.3534
H 0.0184 3.1908 0.2339
H -3.5516 4.4298 -1.8034
N -0.3245 0.6326 -0.0503
H -1.4631 4.9998 -0.6004
H -4.1435 2.0573 -2.1770
C -1.7211 3.9652 -0.7771
N 1.3362 -3.0202 2.7056
H 0.9804 -4.2318 4.0771
C -0.8858 2.9593 -0.3110
SMILES: O/N=C/[C@H]1CC[C@@H]1/C=N/c1ccccc1

29
C12H14N2O
C -1.4000 -0.1246 -1.3911
C -1.0836 -1.3783 -0.8688
H 1.8986 2.1879 2.9510
O 0.7025 -2.8251 2.4144
H 0.6153 0.9078 -0.2863
H 2.5653 1.4121 1.4999
C 0.5241 0.7385 1.8899
H 0.2617 -2.8015 -3.6391
H -1.9160 2.2063 0.8814
C -1.1364 0.1539 -2.7313
H -0.2380 -3.3032 -1.2635
H -1.3094 -1.5952 0.1661
C -0.5306 -0.8065 -3.5321
H -0.2317 0.9192 2.6547
C -0.4860 -2.3367 -1.6797
H -1.4063 1.1210 -3.1319
C -0.2028 -2.0547 -3.0117
C 0.8483 2.6673 0.9935
H 1.6251 -1.0617 1.1644
H -0.3188 -0.5791 -4.5675
H 0.1900 -3.3250 3.0535
C 1.6568 1.7888 1.9695
N 0.2555 -1.5121 2.6270
C -1.3665 1.4936 0.2656
H 1.3880 3.2271 0.2344
H 0.1785 3.3406 1.5293
N -2.0489 0.8437 -0.5907
C 0.8689 -0.7004 1.8601
C 0.0964 1.3961 0.5390
SMILES: O/N=C/[C@H]1CC[C@@H]1/C=N\c1ccccc1